Isomers, computed (isolated molecules, 298.15 K)

**C8H15NO3Si (±1 kJ/mol)**

isomer	enthalpy above the lowest of these (kJ/mol)
CC(=O)O/C=N/C(=O)C[Si](C)(C)C	0.0
CC(=O)O/C=N\C(=O)C[Si](C)(C)C	1.8

**C10H23N (±2 kJ/mol)**

isomer	enthalpy above the lowest of these (kJ/mol)
CC(C)C[C@@H](N)CC(C)(C)C	6.8
C[C@@H](CCC(C)(C)C)N(C)C	57.2
C[C@@H](CN(C)C)CC(C)(C)C	59.4
CN(C)CC(C)(C)C(C)(C)C	74.1
CN(C)C(C)(C)CC(C)(C)C	74.8
CC(C)(C)CCCCCCN	18.7
CC(C)(C)C[C@@H](N)C(C)(C)C	0.0
C[C@@H](CCN(C)C)C(C)(C)C	63.9

**C5H8O3S (±1.7 kJ/mol)**

isomer	enthalpy above the lowest of these (kJ/mol)
CC(=O)CC(=O)[S@@](C)=O	169.2
CSC(=O)CCC(=O)O	0.0
CSC(=O)COC(C)=O	46.0
CC(=O)OCC(=S)CO	129.0
CSCC(=O)OC(C)=O	43.1
CC(=O)C(=O)C[S@@](C)=O	181.2

**C9H16BN3O2 (±1 kJ/mol)**

isomer	enthalpy above the lowest of these (kJ/mol)
N#C[C@@H]1C[C@@H]2CN[C@H](B(O)O)[C@H]2CCN1	6.5
N#C[C@@H]1C[C@@H]2CN[C@@H](B(O)O)[C@H]2CCN1	14.7
N#C[C@@H]1C[C@@H]2CN[C@H](B(O)O)[C@@H]2CCN1	13.9
N#C[C@@H]1C[C@@H]2CN[C@@H](B(O)O)[C@@H]2CCN1	0.0